**Computed enthalpies of isomers (gas phase, 298.15 K)**

C10H9F4NO (±1.1 kJ/mol)

| isomer | relative enthalpy (kJ/mol) |
| --- | --- |
| C/N=C(\Cc1ccc(F)cc1)OC(F)(F)F | 0 |
| C/N=C(/Cc1ccc(F)cc1)OC(F)(F)F | 0 |

C11H18O (±0.9 kJ/mol)

| isomer | relative enthalpy (kJ/mol) |
| --- | --- |
| COC/C(=C/C1CCC1)C1CC1 | 0 |
| COC/C(=C\C1CCC1)C1CC1 | 2 |

C13H9F3O (±3 kJ/mol)

| isomer | relative enthalpy (kJ/mol) |
| --- | --- |
| CC(=O)c1ccc2cccc(C(F)(F)F)c2c1 | 0 |
| Oc1cccc(-c2ccc(C(F)(F)F)cc2)c1 | 18 |
| Oc1cccc(-c2ccccc2)c1C(F)(F)F | 43 |
| C=Cc1ccc(-c2ccc(C(F)(F)F)cc2)o1 | 117 |

C11H10O4S (±3 kJ/mol)

| isomer | relative enthalpy (kJ/mol) |
| --- | --- |
| CC(=O)c1cc2ccc(S(C)(=O)=O)cc2o1 | 0 |
| CC(=O)c1ccc2cc(S(C)(=O)=O)oc2c1 | 22 |
| CS(=O)(=O)c1ccc(Oc2ccccc2)o1 | 107 |
| C#Cc1cc(C(=O)OC)cc(S(C)(=O)=O)c1 | 123 |
| C#Cc1cccc(C(=O)OCS(C)(=O)=O)c1 | 129 |
| C#CCOC(=O)c1cccc(S(C)(=O)=O)c1 | 142 |

C9H19NSi (±2 kJ/mol)

| isomer | relative enthalpy (kJ/mol) |
| --- | --- |
| C=C[C@H](C)N/C=C/[Si](C)(C)C | 0 |
| CC#CC[C@H](CN)[Si](C)(C)C | 54 |

C7H14BrN (±1.7 kJ/mol)

| isomer | relative enthalpy (kJ/mol) |
| --- | --- |
| CC(C)N1CC[C@H](Br)C1 | 0 |
| CC(C)(C)C/C=N/CBr | 13 |